**Calculated bonds broken and formed (gas phase, 298.15 K, bond dissociation enthalpies in kcal/mol, machine-learned potential, ±0.6 kcal/mol)**

CN(C)N1CCC(C=O)CC1=O + hydrogen bromide, Br → O=CBr + CN(C)N1CCCCC1=O: ΔH 2.3 kcal/mol
  broken: C-C in CN(C)N1CCC(C=O)CC1=O 82.0, Br-H in hydrogen bromide, Br 87.2
  formed: C-Br in O=CBr 67.7, C-H in CN(C)N1CCCCC1=O 99.2

CN(C)N1CCC(S)CC1=O + chloromethane, CCl → methane, C + CN(C)N1CC(Cl)C(S)CC1=O: ΔH -5.9 kcal/mol
  broken: H-C in CN(C)N1CCC(S)CC1=O 98.3, C-Cl in chloromethane, CCl 83.6
  formed: H-C in methane, C 104.7, C-Cl in CN(C)N1CC(Cl)C(S)CC1=O 83.1

CN(C)N1CCC(c2ccccc2)CC1=O + chlorine, ClCl → hydrogen chloride, Cl + CN(C)N1CCC(c2ccccc2Cl)CC1=O: ΔH -29.3 kcal/mol
  broken: H-C in CN(C)N1CCC(c2ccccc2)CC1=O 112.0, Cl-Cl in chlorine, ClCl 57.8
  formed: H-Cl in hydrogen chloride, Cl 103.0, C-Cl in CN(C)N1CCC(c2ccccc2Cl)CC1=O 96.1